**Bond lengths and angles (calculated, isolated molecules, atoms numbered as in the SMILES, hydrogens last)**

CSN1CCN(N)CC1

{"bond": "C1-S2", "length_angstrom": 1.796}
{"bond": "S2-N3", "length_angstrom": 1.709}
{"bond": "N3-C4", "length_angstrom": 1.464}
{"bond": "C4-C5", "length_angstrom": 1.516}
{"bond": "C5-N6", "length_angstrom": 1.454}
{"bond": "N6-N7", "length_angstrom": 1.425}
{"bond": "N6-C8", "length_angstrom": 1.456}
{"bond": "C8-C9", "length_angstrom": 1.517}
{"bond": "C9-N3", "length_angstrom": 1.462}

{"angle": "C1-S2-N3", "value_degrees": 99.7}
{"angle": "S2-N3-C4", "value_degrees": 113.1}
{"angle": "S2-N3-C9", "value_degrees": 113.0}
{"angle": "C4-N3-C9", "value_degrees": 110.5}
{"angle": "N3-C4-C5", "value_degrees": 109.6}
{"angle": "C4-C5-N6", "value_degrees": 110.0}
{"angle": "C5-N6-N7", "value_degrees": 107.9}
{"angle": "C5-N6-C8", "value_degrees": 109.8}
{"angle": "N7-N6-C8", "value_degrees": 112.0}
{"angle": "N6-C8-C9", "value_degrees": 110.3}
{"angle": "C8-C9-N3", "value_degrees": 109.3}

ClBCc1ccc(Cl)cc1

{"bond": "Cl1-B2", "length_angstrom": 1.748}
{"bond": "B2-C3", "length_angstrom": 1.562}
{"bond": "C3-C4", "length_angstrom": 1.515}
{"bond": "C4:C5", "length_angstrom": 1.395}
{"bond": "C5:C6", "length_angstrom": 1.389}
{"bond": "C6:C7", "length_angstrom": 1.388}
{"bond": "C7-Cl8", "length_angstrom": 1.731}
{"bond": "C7:C9", "length_angstrom": 1.388}
{"bond": "C9:C10", "length_angstrom": 1.389}
{"bond": "C10:C4", "length_angstrom": 1.396}

{"angle": "Cl1-B2-C3", "value_degrees": 120.5}
{"angle": "B2-C3-C4", "value_degrees": 103.0}
{"angle": "C3-C4-C5", "value_degrees": 120.9}
{"angle": "C3-C4-C10", "value_degrees": 120.5}
{"angle": "C5-C4-C10", "value_degrees": 118.5}
{"angle": "C4-C5-C6", "value_degrees": 121.1}
{"angle": "C5-C6-C7", "value_degrees": 119.2}
{"angle": "C6-C7-Cl8", "value_degrees": 119.5}
{"angle": "C6-C7-C9", "value_degrees": 121.0}
{"angle": "Cl8-C7-C9", "value_degrees": 119.5}
{"angle": "C7-C9-C10", "value_degrees": 119.2}
{"angle": "C9-C10-C4", "value_degrees": 121.1}

O=CCC(=O)SCC(F)(F)F

{"bond": "O1=C2", "length_angstrom": 1.203}
{"bond": "C2-C3", "length_angstrom": 1.516}
{"bond": "C3-C4", "length_angstrom": 1.509}
{"bond": "C4=O5", "length_angstrom": 1.205}
{"bond": "C4-S6", "length_angstrom": 1.776}
{"bond": "S6-C7", "length_angstrom": 1.795}
{"bond": "C7-C8", "length_angstrom": 1.509}
{"bond": "C8-F9", "length_angstrom": 1.332}
{"bond": "C8-F10", "length_angstrom": 1.337}
{"bond": "C8-F11", "length_angstrom": 1.337}

{"angle": "O1-C2-C3", "value_degrees": 122.7}
{"angle": "C2-C3-C4", "value_degrees": 110.5}
{"angle": "C3-C4-O5", "value_degrees": 122.9}
{"angle": "C3-C4-S6", "value_degrees": 112.8}
{"angle": "O5-C4-S6", "value_degrees": 124.3}
{"angle": "C4-S6-C7", "value_degrees": 99.1}
{"angle": "S6-C7-C8", "value_degrees": 112.6}
{"angle": "C7-C8-F9", "value_degrees": 112.2}
{"angle": "C7-C8-F10", "value_degrees": 111.8}
{"angle": "C7-C8-F11", "value_degrees": 109.9}
{"angle": "F9-C8-F10", "value_degrees": 107.6}
{"angle": "F9-C8-F11", "value_degrees": 107.7}
{"angle": "F10-C8-F11", "value_degrees": 107.4}